Calculated forces (eV/Å, ±0.009) and positions (Å), a distorted molecule. Atoms in the order of the SMILES, hydrogens last

C[Si](C)(C)C[C@H](O)[C@@H](O)[C@@H]1CO1

Energy above the relaxed shape: 2.00 eV

Forces:
C1 4.45 -0.72 -0.42
Si2 0.36 -1.64 2.34
C3 -0.95 1.22 -4.38
C4 6.03 -2.33 -2.11
C5 -1.40 -0.63 0.98
C6 2.47 2.38 -1.94
O7 -2.23 -4.48 2.38
C8 0.10 0.52 1.88
O9 -0.09 -1.50 -0.56
C10 2.86 -5.01 2.92
C11 -1.15 2.70 -4.73
O12 0.34 1.92 0.53
H13 0.04 -0.40 0.00
H14 -1.00 -0.62 0.53
H15 -3.44 1.71 -1.02
H16 0.48 0.14 2.46
H17 0.15 -0.12 0.13
H18 -0.70 -0.79 1.05
H19 -0.08 0.80 0.86
H20 0.02 -0.13 2.07
H21 -5.28 2.09 -1.59
H22 -0.22 0.05 -0.45
H23 0.73 -0.31 1.02
H24 -1.05 0.48 -0.46
H25 1.91 3.71 -1.53
H26 -0.81 0.01 -1.45
H27 -0.06 1.49 0.38
H28 -0.13 0.09 0.06
H29 -0.08 0.01 -0.43
H30 -1.27 -0.63 1.48

Positions:
C1 -0.26 -1.91 -1.90
Si2 -0.01 -1.97 -0.10
C3 1.70 -2.75 0.43
C4 -1.43 -3.00 0.75
C5 -0.15 -0.26 0.61
C6 0.48 0.79 -0.14
O7 1.85 0.43 -0.45
C8 0.55 2.17 0.52
O9 1.35 3.03 -0.27
C10 -0.83 2.83 0.77
C11 -1.51 3.46 -0.23
O12 -0.89 4.19 0.83
H13 -0.18 -2.88 -2.37
H14 0.59 -1.30 -2.35
H15 -1.12 -1.50 -2.20
H16 1.83 -2.74 1.45
H17 1.71 -3.77 0.04
H18 2.47 -2.14 -0.15
H19 -1.30 -4.02 0.28
H20 -1.35 -3.04 1.78
H21 -2.27 -2.68 0.40
H22 -1.21 -0.04 0.75
H23 0.18 -0.23 1.62
H24 0.08 0.87 -1.13
H25 2.36 1.08 -0.77
H26 1.07 2.04 1.55
H27 1.21 3.87 0.11
H28 -1.38 2.29 1.53
H29 -2.59 3.50 -0.17
H30 -0.97 3.68 -1.22